Deprotonation enthalpies of C#CC1CCCC(Br)O1, calculated (gas phase, 298.15 K, machine-learned potential, ±2 kJ/mol):

| ion formed | atom | deprotonation enthalpy (kJ/mol) |
| --- | --- | --- |
| [C-]#CC1CCCC(Br)O1 | C | 1546 |